**Computed conformers (isolated molecules, atoms numbered as in the SMILES, hydrogens last, ±0.004 eV)**

CN1CCCC[C@]1(C(F)F)[Si@](C)(CN)CC#N:

| conformer | shape | ΔE (eV) |
| --- | --- | --- |
| 1 | C6-C7-C8-F9 -169°; C6-C7-Si11-C12 158°; C7-Si11-C13-N14 62°; Si11-C13-N14-H35 -176°; C7-Si11-C15-C16 171°; C1 on N2 equatorial; C8 on C7 axial; Si11 on C7 equatorial | 0.000 |
| 2 | C6-C7-C8-F9 55°; C6-C7-Si11-C12 33°; C7-Si11-C13-N14 159°; Si11-C13-N14-H35 -174°; C7-Si11-C15-C16 165°; C1 on N2 equatorial; C8 on C7 axial; Si11 on C7 equatorial | 0.027 |
| 3 | C6-C7-C8-F9 -62°; C6-C7-Si11-C12 -79°; C7-Si11-C13-N14 173°; Si11-C13-N14-H35 64°; C7-Si11-C15-C16 -79°; C1 on N2 equatorial; C8 on C7 axial; Si11 on C7 equatorial | 0.069 |
| 4 | C6-C7-C8-F9 -53°; C6-C7-Si11-C12 44°; C7-Si11-C13-N14 -64°; Si11-C13-N14-H35 51°; C7-Si11-C15-C16 176°; C1 on N2 equatorial; C8 on C7 axial; Si11 on C7 equatorial | 0.081 |
| 5 | C6-C7-C8-F9 -61°; C6-C7-Si11-C12 -77°; C7-Si11-C13-N14 -92°; Si11-C13-N14-H35 -76°; C7-Si11-C15-C16 -76°; C1 on N2 equatorial; C8 on C7 axial; Si11 on C7 equatorial | 0.119 |

CN1CCCC[C@]1(C(F)F)[Si@@](C)(CN)CC#N:

| conformer | shape | ΔE (eV) |
| --- | --- | --- |
| 1 | C6-C7-C8-F9 -57°; C6-C7-Si11-C12 15°; C7-Si11-C13-N14 68°; Si11-C13-N14-H35 72°; C7-Si11-C15-C16 -172° | 0.000 |
| 2 | C6-C7-C8-F9 -161°; C6-C7-Si11-C12 -165°; C7-Si11-C13-N14 -156°; Si11-C13-N14-H35 179°; C7-Si11-C15-C16 -168°; C1 on N2 axial; C8 on C7 axial; Si11 on C7 equatorial | 0.049 |
| 3 | C6-C7-C8-F9 -59°; C6-C7-Si11-C12 -38°; C7-Si11-C13-N14 83°; Si11-C13-N14-H35 -69°; C7-Si11-C15-C16 85°; C1 on N2 axial; C8 on C7 equatorial; Si11 on C7 axial | 0.059 |
| 4 | C6-C7-C8-F9 -174°; C6-C7-Si11-C12 28°; C7-Si11-C13-N14 169°; Si11-C13-N14-H35 160°; C7-Si11-C15-C16 -88° | 0.091 |
| 5 | C6-C7-C8-F9 -59°; C6-C7-Si11-C12 -164°; C7-Si11-C13-N14 95°; Si11-C13-N14-H35 -59°; C7-Si11-C15-C16 -57°; C1 on N2 axial; C8 on C7 equatorial; Si11 on C7 axial | 0.163 |

CN1CCCCc2c(C#N)cccc21:

| conformer | shape | ΔE (eV) |
| --- | --- | --- |
| 1 | differs in other angles | 0.000 |
| 2 | differs in other angles | 0.035 |
| 3 | differs in other angles | 0.091 |